Heats of reaction (calculated, gas phase, 298.15 K, ±0.7 kcal/mol)

reaction	reaction enthalpy (kcal/mol)
CS(=O)(=O)c1onc(O)c1[N+](=O)[O-] + O (water) -> CS(=O)(=O)c1cc(O)no1 + O[N+](=O)[O-] (nitric acid)	19.0
O=S(=O)(CCl)c1cc(O)on1 + Cl (hydrogen chloride) -> CS(=O)(=O)c1cc(O)on1 + ClCl (chlorine)	21.8
CS(=O)(=O)c1noc(S)c1[N+](=O)[O-] + O (water) -> CS(=O)(=O)c1cc(S)on1 + O[N+](=O)[O-] (nitric acid)	21.7
CSc1cc(-c2cccc(Cl)c2)on1 + Cl (hydrogen chloride) -> CSc1cc(-c2ccccc2)on1 + ClCl (chlorine)	28.9
CSc1onc(Br)c1[N+](=O)[O-] + O (water) -> CSc1cc(Br)no1 + O[N+](=O)[O-] (nitric acid)	23.6
CSc1cc(Cl)on1 + Br (hydrogen bromide) -> CSc1cc(Br)on1 + Cl (hydrogen chloride)	-0.8
CSc1onc(C#N)c1Cl + Cl (hydrogen chloride) -> CSc1cc(C#N)no1 + ClCl (chlorine)	23.5
CSc1noc(C#N)c1[N+](=O)[O-] + O (water) -> CSc1cc(C#N)on1 + O[N+](=O)[O-] (nitric acid)	19.7
O=C(O)c1cc(SCCl)no1 + Cl (hydrogen chloride) -> CSc1cc(C(=O)O)on1 + ClCl (chlorine)	24.4
CSc1onc(C(C)(C)C)c1Cl + Cl (hydrogen chloride) -> CSc1cc(C(C)(C)C)no1 + ClCl (chlorine)	25.4
CSc1cc(C(C)CCl)no1 + Cl (hydrogen chloride) -> CSc1cc(C(C)C)no1 + ClCl (chlorine)	27.9
CS(=O)c1cc(C2CC2)on1 + O (water) -> CSc1cc(C2CC2)on1 + OO (hydrogen peroxide)	46.2